Geometry (computed, gas phase, Å, at the energy minimum)

**CC(=O)c1csc(S(C)(=O)=O)n1, C6H7NO3S2**

19
CC(=O)c1csc(S(C)(=O)=O)n1 C6H7NO3S2
O -0.744 1.399 2.776
S -1.881 1.373 -1.024
C 0.429 0.399 -1.365
H 2.968 -0.009 -0.269
N 0.193 0.227 -0.025
S -1.643 0.697 1.919
C 1.704 -0.053 -1.988
H -2.243 -1.562 1.664
H -1.959 -1.074 3.363
H 2.297 -1.582 -0.627
C 2.719 -0.687 -1.083
O 1.877 0.103 -3.178
C -0.979 0.700 0.276
H -0.596 1.241 -3.111
C -0.585 1.008 -2.060
O -3.004 1.118 1.776
H 3.604 -0.938 -1.659
H -0.564 -1.348 2.275
C -1.594 -1.011 2.340

Rotational constants (GHz): 1.458, 0.460, 0.379

**CN(C)/C=C(\[SiH3])C1CC1, C7H15NSi**

24
CN(C)/C=C(\[SiH3])C1CC1 C7H15NSi
H -1.242 -0.808 -1.988
H 2.849 -0.311 -1.623
H -1.005 -1.390 2.500
H -2.943 -0.617 0.021
H -0.661 0.684 -2.755
C -0.392 -0.341 -2.481
C 0.894 -0.266 2.680
H -0.229 1.572 2.270
H -0.185 -0.900 -3.392
H 2.125 -0.819 -3.153
C 0.690 -0.006 -0.314
H 1.661 -0.052 0.171
N 0.769 -0.405 -1.628
C -0.577 -0.487 2.910
C -0.365 0.355 0.452
H -2.404 1.339 -1.228
H 1.459 0.224 3.458
H 1.428 -1.037 2.146
C 2.020 -0.142 -2.307
C -0.111 0.553 1.920
H -1.008 -0.153 3.841
H 2.083 0.888 -2.679
H -2.702 1.479 1.134
Si -2.156 0.639 0.048

Rotational constants (GHz): 1.857, 0.926, 0.660